## Proton affinities (computed, gas phase, 298.15 K, ±2 kJ/mol)

### C#CC1CCC(C)(F)CC1CN

ion formed,atom,proton affinity (kJ/mol)
C#CC1CCC(C)(F)CC1C[NH3+],N,947

### CCc1nccc(S)n1

ion formed,atom,proton affinity (kJ/mol)
CCc1nc(S)cc[nH+]1,N,931
CCc1nccc(S)[nH+]1,N,908
CCc1nccc([SH2+])n1,S,756

### COc1cccc(CCC(=O)O)c1

ion formed,atom,proton affinity (kJ/mol)
COc1cccc(CCC(O)=[OH+])c1,O,848
C[OH+]c1cccc(CCC(=O)O)c1,O,803

### Nc1ccc(C(NC2CC2)C(=O)O)cc1

ion formed,atom,proton affinity (kJ/mol)
Nc1ccc(C([NH2+]C2CC2)C(=O)O)cc1,N,965
[NH3+]c1ccc(C(NC2CC2)C(=O)O)cc1,N,884

### CCc1ccc2nc(OC(C)=O)[nH]c2c1

ion formed,atom,proton affinity (kJ/mol)
CCc1ccc2[nH+]c(OC(C)=O)[nH]c2c1,N,968

### CC(=O)OCNc1cccc([N+](=O)[O-])c1

ion formed,atom,proton affinity (kJ/mol)
CC(=O)OC[NH2+]c1cccc([N+](=O)[O-])c1,N,864
CC(=[OH+])OCNc1cccc([N+](=O)[O-])c1,O,829

### C=CN1CCN(C(C)C)CC1

ion formed,atom,proton affinity (kJ/mol)
C=CN1CC[NH+](C(C)C)CC1,N,972
C=C[NH+]1CCN(C(C)C)CC1,N,942

### C=CC(C)=NC

ion formed,atom,proton affinity (kJ/mol)
C=CC(C)=[NH+]C,N,967

### N#Cc1ccc(C=NOC(=O)CCO)cc1

ion formed,atom,proton affinity (kJ/mol)
N#Cc1ccc(C=[NH+]OC(=O)CCO)cc1,N,868
N#Cc1ccc(C=NOC(=[OH+])CCO)cc1,O,866
[NH+]#Cc1ccc(C=NOC(=O)CCO)cc1,N,808
N#Cc1ccc(C=N[OH+]C(=O)CCO)cc1,O,791

### Cc1ccncc1CN

ion formed,atom,proton affinity (kJ/mol)
Cc1cc[nH+]cc1CN,N,971
Cc1ccncc1C[NH3+],N,905

### C#CCC(CN)C(=O)NCNC(C)=O

ion formed,atom,proton affinity (kJ/mol)
C#CCC(C[NH3+])C(=O)NCNC(C)=O,N,983
C#CCC(CN)C(=[OH+])NCNC(C)=O,O,965
C#CCC(CN)C(=O)NCNC(C)=[OH+],O,962

### CC(=O)c1ccc2nc(N)[nH]c2c1

ion formed,atom,proton affinity (kJ/mol)
CC(=O)c1ccc2[nH+]c(N)[nH]c2c1,N,956
CC(=O)c1ccc2nc([NH3+])[nH]c2c1,N,819